Bonds broken and formed (computed, isolated molecules, 298.15 K, bond dissociation enthalpies in kJ/mol, ±2 kJ/mol):

C=CC(=O)CC(=O)C(F)(F)F + chloromethane (CCl) -> C=CC(=O)CC + O=C(Cl)C(F)(F)F; broken C-C in C=CC(=O)CC(=O)C(F)(F)F 335.0, C-Cl in chloromethane (CCl) 349.7; formed C-C in C=CC(=O)CC 354.8, C-Cl in O=C(Cl)C(F)(F)F 345.3; ΔH 684.7 - 700.1 = -15.4 kJ/mol